**Reaction energies (calculated, gas phase, 298.15 K, from a machine-learned potential, ±0.7 kcal/mol)**

| reaction | reaction enthalpy (kcal/mol) |
| --- | --- |
| CCC1CCN(C(C)(C)C)CC1 + ClCl ⇌ CC(Cl)C1CCN(C(C)(C)C)CC1 + Cl | -31.8 |
| CCC1CCN(C(C)(C)C)CC1 + ClCl ⇌ CCC1CCN(C(C)(C)C)CC1Cl + Cl | -32.3 |
| CCC1CCN(C(C)(C)C)CC1 + C ⇌ CC + CCC1CCN(C(C)C)CC1 | 3.3 |
| CS(=O)(=O)c1ccnc(CN)n1 + O[N+](=O)[O-] ⇌ CS(=O)(=O)c1nc(CN)ncc1[N+](=O)[O-] + O | -17.5 |
| CS(=O)(=O)c1ccnc(CN)n1 + O[N+](=O)[O-] ⇌ CS(=O)(=O)c1cc([N+](=O)[O-])nc(CN)n1 + O | -24.9 |
| CS(=O)(=O)c1ccnc(CN)n1 + C ⇌ CN + Cc1nccc(S(C)(=O)=O)n1 | 3.9 |
| CS(=O)(=O)c1ccnc(CN)n1 + ClCl ⇌ CS(=O)(=O)c1nc(CN)ncc1Cl + Cl | -23.6 |
| COCN(CF)C(=O)O + O ⇌ COCNCF + O=C(O)O | 6.0 |
| COCN(CF)C(=O)O + ClCl ⇌ COC(Cl)N(CF)C(=O)O + Cl | -30.0 |
| COCN(CF)C(=O)O + CN ⇌ CNC(=O)N(CF)COC + O | -6.4 |
| COCN(CF)C(=O)O + ClCl ⇌ O=C(O)N(CF)COCCl + Cl | -29.3 |
| CC(=O)Oc1cnc(F)nc1 + ClCl ⇌ O=C(CCl)Oc1cnc(F)nc1 + Cl | -21.8 |
| CC(=O)Oc1cnc(F)nc1 + ClCl ⇌ CC(=O)Oc1cnc(F)nc1Cl + Cl | -29.4 |
| CC(=O)Oc1cnc(F)nc1 + C ⇌ CC + O=COc1cnc(F)nc1 | 10.8 |
| CC(=O)Oc1cnc(F)nc1 + O ⇌ CC(=O)O + Oc1cnc(F)nc1 | -1.8 |
| CC(=O)c1ncnc(B(O)O)n1 + O[N+](=O)[O-] ⇌ CC(=O)c1nc(B(O)O)nc([N+](=O)[O-])n1 + O | -29.7 |
| CC(=O)c1ncnc(B(O)O)n1 + [H][H] ⇌ CC(O)c1ncnc(B(O)O)n1 | -28.0 |
| CC(=O)c1ncnc(B(O)O)n1 + C#N ⇌ CC(O)(C#N)c1ncnc(B(O)O)n1 | -21.5 |
| CC(=O)c1ncnc(B(O)O)n1 + CO ⇌ COC(C)(O)c1ncnc(B(O)O)n1 | -20.9 |